Calculated positions (Å) and forces (eV/Å, ±0.009), one bond to hydrogen stretched or pressed. Atoms in the order of the SMILES, hydrogens last

molecule                             bond     relaxed length (Å)  length (Å)  force on H, away from its neighbour (eV/Å)  energy above the relaxed shape (eV)
CC(=O)N/C=C\C=C\c1ccc(N)cc1          N13–H26  1.007               0.886       8.208                                       0.434
C=CCOC(=O)CBr                        C3–H12   1.088               1.305       -3.937                                      0.524
C=C[C@@H](C=O)S/C=C\N                C4–H14   1.106               1.325       -3.488                                      0.480
CC#C[C@@H]1CC[C@H]([Si](C)(C)C)C1=O  C10–H28  1.091               1.418       -4.456                                      0.988

## CC(=O)N/C=C\C=C\c1ccc(N)cc1

atom x y z Fx Fy Fz
C1 -3.092 -2.743 3.417 -0.030 -0.007 -0.012
C2 -1.974 -1.907 3.983 0.039 0.001 0.005
O3 -1.775 -1.795 5.175 -0.005 0.003 0.005
N4 -1.208 -1.258 3.045 -0.017 -0.004 -0.037
C5 -0.159 -0.412 3.388 0.005 -0.001 -0.006
C6 0.599 0.264 2.507 0.020 0.000 -0.003
C7 0.457 0.239 1.069 -0.008 0.014 0.007
C8 1.249 0.947 0.240 0.007 -0.015 -0.013
C9 1.180 0.996 -1.216 -0.008 0.015 0.002
C10 0.241 0.283 -1.974 0.000 0.002 0.020
C11 0.210 0.372 -3.354 0.001 0.003 -0.001
C12 1.120 1.185 -4.039 -0.048 -0.148 0.036
N13 1.124 1.226 -5.432 -3.443 -6.503 3.123
C14 2.062 1.898 -3.298 -0.012 -0.005 -0.035
C15 2.085 1.801 -1.914 -0.009 -0.004 -0.012
H16 -3.226 -3.618 4.045 0.003 0.007 0.000
H17 -2.908 -3.053 2.389 -0.005 0.007 0.009
H18 -4.012 -2.160 3.446 0.008 -0.010 0.000
H19 -1.426 -1.403 2.076 0.002 0.003 0.022
H20 -0.003 -0.345 4.453 -0.004 0.001 0.014
H21 1.387 0.883 2.914 -0.013 -0.003 0.001
H22 -0.329 -0.372 0.639 -0.005 -0.007 -0.006
H23 2.030 1.554 0.688 0.003 0.005 0.008
H24 -0.480 -0.355 -1.481 -0.002 0.002 -0.004
H25 -0.523 -0.195 -3.914 0.018 0.008 0.002
H26 1.482 1.959 -5.777 3.434 6.728 -3.214
H27 0.237 1.016 -5.859 0.041 -0.109 0.075
H28 2.780 2.526 -3.808 0.021 0.009 -0.001
H29 2.824 2.364 -1.359 0.005 0.009 0.012

## C=CCOC(=O)CBr

atom x y z Fx Fy Fz
C1 1.992 -1.684 1.054 -0.027 -0.012 0.027
C2 1.173 -1.164 0.143 -0.145 -0.028 -0.204
C3 -0.310 -1.162 0.306 -1.528 -1.484 -2.533
O4 -0.828 0.186 0.379 0.038 -0.338 -0.080
C5 -0.932 0.820 -0.793 0.014 0.039 -0.154
O6 -0.677 0.333 -1.865 -0.017 0.062 0.034
C7 -1.414 2.231 -0.604 0.003 0.022 0.002
Br8 0.101 3.346 -0.127 -0.010 -0.011 0.000
H9 3.062 -1.693 0.910 -0.012 0.012 -0.004
H10 1.609 -2.119 1.968 -0.002 -0.015 0.008
H11 1.561 -0.729 -0.769 -0.002 0.004 0.012
H12 -0.899 -1.773 -0.686 1.783 1.824 2.999
H13 -0.599 -1.617 1.249 -0.098 -0.068 -0.118
H14 -1.809 2.615 -1.536 0.004 -0.013 0.009
H15 -2.127 2.310 0.208 -0.003 0.004 0.004

## C=C[C@@H](C=O)S/C=C\N

atom x y z Fx Fy Fz
C1 3.260 -0.096 0.343 -0.005 -0.044 0.006
C2 1.963 0.206 0.380 0.002 0.057 0.058
C3 0.888 -0.811 0.230 -0.162 -0.218 -0.095
C4 -0.149 -0.770 1.324 -1.959 -1.917 0.543
O5 -0.266 0.139 2.105 -0.079 -0.613 -0.417
S6 -0.042 -0.642 -1.354 0.008 -0.001 0.001
C7 -0.839 0.904 -1.142 0.062 0.027 -0.011
C8 -2.136 0.978 -0.789 -0.057 -0.002 0.006
N9 -2.945 -0.077 -0.467 0.015 0.027 -0.021
H10 4.017 0.666 0.454 -0.006 0.009 -0.011
H11 3.596 -1.115 0.202 -0.004 0.017 0.003
H12 1.638 1.227 0.537 -0.005 -0.009 -0.007
H13 1.300 -1.821 0.164 -0.024 0.020 0.013
H14 -0.983 -1.800 1.335 2.227 2.684 -0.097
H15 -0.284 1.808 -1.338 -0.014 -0.024 0.005
H16 -2.601 1.952 -0.703 0.009 -0.009 -0.001
H17 -3.935 0.068 -0.530 -0.003 -0.002 -0.001
H18 -2.620 -0.987 -0.750 -0.004 -0.004 0.027

## CC#C[C@@H]1CC[C@H]([Si](C)(C)C)C1=O

atom x y z Fx Fy Fz
C1 -3.396 -1.296 -1.809 -0.020 -0.007 0.005
C2 -2.793 -0.187 -1.079 0.030 0.047 0.038
C3 -2.292 0.721 -0.461 -0.031 -0.059 -0.036
C4 -1.610 1.772 0.292 -0.011 0.028 0.026
C5 -0.663 2.591 -0.592 0.002 -0.006 0.015
C6 0.565 1.683 -0.739 0.044 0.032 0.017
C7 0.738 1.032 0.645 -0.021 -0.005 -0.028
Si8 1.462 -0.718 0.642 0.098 0.225 0.208
C9 1.842 -1.230 2.390 -0.006 0.000 0.015
C10 3.023 -0.664 -0.385 2.359 2.366 1.420
C11 0.232 -1.890 -0.132 0.049 -0.025 -0.073
C12 -0.634 1.098 1.281 -0.022 -0.011 0.009
O13 -0.935 0.714 2.384 0.006 0.011 -0.013
H14 -4.315 -1.622 -1.323 0.018 0.007 -0.009
H15 -2.712 -2.143 -1.845 0.001 -0.008 0.004
H16 -3.635 -1.007 -2.830 -0.005 0.002 -0.010
H17 -2.330 2.370 0.849 0.013 -0.016 -0.011
H18 -0.387 3.504 -0.061 0.005 0.000 -0.001
H19 -1.112 2.865 -1.543 -0.007 0.004 -0.013
H20 0.357 0.925 -1.498 -0.003 -0.013 -0.017
H21 1.452 2.229 -1.055 -0.019 -0.015 0.009
H22 1.394 1.638 1.279 0.013 -0.016 -0.005
H23 0.940 -1.186 3.001 0.003 -0.009 -0.009
H24 2.584 -0.570 2.842 -0.010 -0.008 -0.028
H25 2.235 -2.247 2.422 -0.001 -0.007 0.007
H26 3.498 -1.646 -0.419 0.236 0.153 0.105
H27 2.814 -0.362 -1.412 0.206 0.207 0.068
H28 3.961 0.252 0.156 -2.929 -2.885 -1.719
H29 0.645 -2.900 -0.166 -0.009 -0.001 -0.003
H30 -0.695 -1.920 0.443 0.018 0.020 0.012
H31 -0.019 -1.593 -1.152 -0.004 -0.010 0.013